Calculated enthalpies of homolysis (gas phase, 298.15 K, ±0.03 eV)

CC(=O)Nc1cccc(OCC2CC2)c1:

bond: radicals formed | enthalpy of homolysis (eV)
C-C: [CH3] + O=[C]Nc1cccc(OCC2CC2)c1 | 3.809
C-N: C[C]=O + [NH]c1cccc(OCC2CC2)c1 | 3.599
C-N: CC([NH])=O + [c]1cccc(OCC2CC2)c1 | 4.781
C-O: CC(=O)Nc1c[c]ccc1 + [O]CC1CC1 | 4.436
C-O: CC(=O)Nc1cccc([O])c1 + [CH2]C1CC1 | 2.833
C-C: [CH2]Oc1cccc(NC(C)=O)c1 + [CH]1CC1 | 4.232
C-H: [CH2]C(=O)Nc1cccc(OCC2CC2)c1 + [H] | 4.272
N-H: CC(=O)[N]c1cccc(OCC2CC2)c1 + [H] | 4.156
C-H: CC(=O)Nc1[c]ccc(OCC2CC2)c1 + [H] | 4.945
C-H: CC(=O)Nc1c[c]cc(OCC2CC2)c1 + [H] | 4.888
C-H: CC(=O)Nc1cc[c]c(OCC2CC2)c1 + [H] | 4.945
C-H: CC(=O)Nc1cccc(O[CH]C2CC2)c1 + [H] | 4.143
C-H: CC(=O)Nc1cccc(OC[C]2CC2)c1 + [H] | 4.673
C-H: CC(=O)Nc1cccc(OCC2[CH]C2)c1 + [H] | 4.728
C-H: CC(=O)Nc1[c]c(OCC2CC2)ccc1 + [H] | 4.879

CC(=O)Nc1cccc(OCC=O)c1:

C-C: [CH3] + O=[C]Nc1cccc(OCC=O)c1 | 3.829
C-N: C[C]=O + [NH]c1cccc(OCC=O)c1 | 3.617
C-N: CC([NH])=O + O=CCOc1c[c]ccc1 | 4.791
C-O: CC(=O)Nc1c[c]ccc1 + [O]CC=O | 4.436
C-O: CC(=O)Nc1cccc([O])c1 + [CH2]C=O | 2.522
C-C: [CH2]Oc1cccc(NC(C)=O)c1 + [CH]=O | 3.447
C-H: [CH2]C(=O)Nc1cccc(OCC=O)c1 + [H] | 4.279
N-H: CC(=O)[N]c1cccc(OCC=O)c1 + [H] | 4.187
C-H: CC(=O)Nc1[c]ccc(OCC=O)c1 + [H] | 4.949
C-H: CC(=O)Nc1c[c]cc(OCC=O)c1 + [H] | 4.899
C-H: CC(=O)Nc1cc[c]c(OCC=O)c1 + [H] | 4.952
C-H: CC(=O)Nc1cccc(O[CH]C=O)c1 + [H] | 3.690
C-H: CC(=O)Nc1cccc(OC[C]=O)c1 + [H] | 3.883
C-H: CC(=O)Nc1[c]c(OCC=O)ccc1 + [H] | 4.871

CC(=O)Nc1cccc(OCF)c1:

C-C: [CH3] + O=[C]Nc1cccc(OCF)c1 | 3.821
C-N: C[C]=O + [NH]c1cccc(OCF)c1 | 3.607
C-N: CC([NH])=O + FCOc1c[c]ccc1 | 4.764
C-O: CC(=O)Nc1c[c]ccc1 + [O]CF | 4.278
C-O: CC(=O)Nc1cccc([O])c1 + [CH2]F | 3.199
C-F: [CH2]Oc1cccc(NC(C)=O)c1 + [F] | 4.998
C-H: [CH2]C(=O)Nc1cccc(OCF)c1 + [H] | 4.257
N-H: CC(=O)[N]c1cccc(OCF)c1 + [H] | 4.164
C-H: CC(=O)Nc1[c]ccc(OCF)c1 + [H] | 4.944
C-H: CC(=O)Nc1c[c]cc(OCF)c1 + [H] | 4.902
C-H: CC(=O)Nc1cc[c]c(OCF)c1 + [H] | 4.961
C-H: CC(=O)Nc1cccc(O[CH]F)c1 + [H] | 4.345
C-H: CC(=O)Nc1[c]c(OCF)ccc1 + [H] | 4.894

CC(=O)Nc1cccc(OCN(C)C)c1:

C-C: [CH3] + CN(C)COc1cccc(N[C]=O)c1 | 3.811
C-N: C[C]=O + CN(C)COc1cccc([NH])c1 | 3.599
C-N: CC([NH])=O + CN(C)COc1c[c]ccc1 | 4.777
C-O: CC(=O)Nc1c[c]ccc1 + CN(C)C[O] | 4.429
C-O: CC(=O)Nc1cccc([O])c1 + [CH2]N(C)C | 2.759
C-N: [CH2]Oc1cccc(NC(C)=O)c1 + C[N]C | 3.567
C-N: C[N]COc1cccc(NC(C)=O)c1 + [CH3] | 3.500
C-H: [CH2]C(=O)Nc1cccc(OCN(C)C)c1 + [H] | 4.276
N-H: CC(=O)[N]c1cccc(OCN(C)C)c1 + [H] | 4.157
C-H: CC(=O)Nc1[c]ccc(OCN(C)C)c1 + [H] | 4.945
C-H: CC(=O)Nc1c[c]cc(OCN(C)C)c1 + [H] | 4.886
C-H: CC(=O)Nc1cc[c]c(OCN(C)C)c1 + [H] | 4.931
C-H: CC(=O)Nc1cccc(O[CH]N(C)C)c1 + [H] | 4.113
C-H: [CH2]N(C)COc1cccc(NC(C)=O)c1 + [H] | 4.073
C-H: CC(=O)Nc1[c]c(OCN(C)C)ccc1 + [H] | 4.869

CC(=O)Nc1cccc(OCS)c1:

C-C: [CH3] + O=[C]Nc1cccc(OCS)c1 | 3.839
C-N: C[C]=O + [NH]c1cccc(OCS)c1 | 3.636
C-N: CC([NH])=O + SCOc1c[c]ccc1 | 4.812
C-O: CC(=O)Nc1c[c]ccc1 + [O]CS | 4.412
C-O: CC(=O)Nc1cccc([O])c1 + [CH2]S | 2.660
C-S: [CH2]Oc1cccc(NC(C)=O)c1 + [SH] | 3.171
C-H: [CH2]C(=O)Nc1cccc(OCS)c1 + [H] | 4.246
N-H: CC(=O)[N]c1cccc(OCS)c1 + [H] | 4.167
C-H: CC(=O)Nc1[c]ccc(OCS)c1 + [H] | 4.949
C-H: CC(=O)Nc1c[c]cc(OCS)c1 + [H] | 4.896
C-H: CC(=O)Nc1cc[c]c(OCS)c1 + [H] | 4.950
C-H: CC(=O)Nc1cccc(O[CH]S)c1 + [H] | 4.085
S-H: CC(=O)Nc1cccc(OC[S])c1 + [H] | 3.796
C-H: CC(=O)Nc1[c]c(OCS)ccc1 + [H] | 4.786

CC(=O)Nc1cccc(OC[N+](=O)[O-])c1:

C-C: [CH3] + O=[C]Nc1cccc(OC[N+](=O)[O-])c1 | 3.845
C-N: C[C]=O + [NH]c1cccc(OC[N+](=O)[O-])c1 | 3.636
C-N: CC([NH])=O + O=[N+]([O-])COc1c[c]ccc1 | 4.801
C-O: CC(=O)Nc1c[c]ccc1 + [O]C[N+](=O)[O-] | 4.421
C-O: CC(=O)Nc1cccc([O])c1 + [CH2][N+](=O)[O-] | 2.872
C-H: [CH2]C(=O)Nc1cccc(OC[N+](=O)[O-])c1 + [H] | 4.249
N-H: CC(=O)[N]c1cccc(OC[N+](=O)[O-])c1 + [H] | 4.191
C-H: CC(=O)Nc1[c]ccc(OC[N+](=O)[O-])c1 + [H] | 4.952
C-H: CC(=O)Nc1c[c]cc(OC[N+](=O)[O-])c1 + [H] | 4.910
C-H: CC(=O)Nc1cc[c]c(OC[N+](=O)[O-])c1 + [H] | 4.943
C-H: CC(=O)Nc1cccc(O[CH][N+](=O)[O-])c1 + [H] | 4.087
C-H: CC(=O)Nc1[c]c(OC[N+](=O)[O-])ccc1 + [H] | 4.841
C-N: [CH2]Oc1cccc(NC(C)=O)c1 + O=[N+][O-] | 2.512

CC(=O)Nc1cccc(OCc2ccccc2)c1:

C-C: [CH3] + O=[C]Nc1cccc(OCc2ccccc2)c1 | 3.813
C-N: C[C]=O + [NH]c1cccc(OCc2ccccc2)c1 | 3.625
C-N: CC([NH])=O + [c]1cccc(OCc2ccccc2)c1 | 4.799
C-O: CC(=O)Nc1c[c]ccc1 + [O]Cc1ccccc1 | 4.470
C-O: CC(=O)Nc1cccc([O])c1 + [CH2]c1ccccc1 | 2.403
C-C: [CH2]Oc1cccc(NC(C)=O)c1 + [c]1ccccc1 | 4.385
C-H: [CH2]C(=O)Nc1cccc(OCc2ccccc2)c1 + [H] | 4.242
N-H: CC(=O)[N]c1cccc(OCc2ccccc2)c1 + [H] | 4.142
C-H: CC(=O)Nc1[c]ccc(OCc2ccccc2)c1 + [H] | 4.945
C-H: CC(=O)Nc1c[c]cc(OCc2ccccc2)c1 + [H] | 4.890
C-H: CC(=O)Nc1cc[c]c(OCc2ccccc2)c1 + [H] | 4.982
C-H: CC(=O)Nc1cccc(O[CH]c2ccccc2)c1 + [H] | 3.728
C-H: CC(=O)Nc1cccc(OCc2[c]cccc2)c1 + [H] | 4.910
C-H: CC(=O)Nc1cccc(OCc2c[c]ccc2)c1 + [H] | 4.879
C-H: CC(=O)Nc1cccc(OCc2cc[c]cc2)c1 + [H] | 4.887
C-H: CC(=O)Nc1[c]c(OCc2ccccc2)ccc1 + [H] | 4.848

CC(=O)OCOc1cccc(-c2ccccc2)c1:

C-C: [CH3] + O=[C]OCOc1cccc(-c2ccccc2)c1 | 4.073
C-O: C[C]=O + [O]COc1cccc(-c2ccccc2)c1 | 4.211
C-O: CC([O])=O + [CH2]Oc1cccc(-c2ccccc2)c1 | 3.883
C-O: [CH2]OC(C)=O + [O]c1cccc(-c2ccccc2)c1 | 3.008
C-O: CC(=O)OC[O] + [c]1cccc(-c2ccccc2)c1 | 4.327
C-C: CC(=O)OCOc1c[c]ccc1 + [c]1ccccc1 | 5.115
C-H: [CH2]C(=O)OCOc1cccc(-c2ccccc2)c1 + [H] | 4.276
C-H: CC(=O)O[CH]Oc1cccc(-c2ccccc2)c1 + [H] | 4.295
C-H: CC(=O)OCOc1[c]ccc(-c2ccccc2)c1 + [H] | 4.917
C-H: CC(=O)OCOc1c[c]cc(-c2ccccc2)c1 + [H] | 4.884
C-H: CC(=O)OCOc1cc[c]c(-c2ccccc2)c1 + [H] | 4.920
C-H: CC(=O)OCOc1cccc(-c2[c]cccc2)c1 + [H] | 4.881
C-H: CC(=O)OCOc1cccc(-c2c[c]ccc2)c1 + [H] | 4.882
C-H: CC(=O)OCOc1cccc(-c2cc[c]cc2)c1 + [H] | 4.899
C-H: CC(=O)OCOc1[c]c(-c2ccccc2)ccc1 + [H] | 4.897